Geometry, calculated (gas phase, Å, at the energy minimum)

27
C11H11NO4
C 0.46 -1.52 0.99
C -1.07 4.19 -0.58
H -2.60 0.13 -0.90
H -2.08 4.54 -0.76
H -0.74 -2.95 2.03
N -0.58 -0.02 -0.61
O 0.02 2.48 -1.89
C -1.58 0.57 -2.74
H -2.17 1.34 -3.26
O -0.96 -0.28 -3.32
C 0.27 -2.64 1.80
C 1.75 -1.09 0.70
C 1.37 -3.33 2.30
H 3.51 -3.44 2.39
H 0.26 -0.09 -1.15
C -1.68 0.62 -1.22
H -0.93 4.13 0.50
C -0.88 2.82 -1.17
C -0.76 -0.83 0.48
O -1.85 -0.96 1.01
H 3.85 -1.43 0.98
H -0.35 4.87 -1.01
C 2.85 -1.78 1.20
O -1.87 1.98 -0.79
C 2.66 -2.90 2.00
H 1.92 -0.20 0.10
H 1.22 -4.20 2.92
SMILES: CC(=O)O[C@@H](C=O)NC(=O)c1ccccc1